Geometry, computed (gas phase, Å, at the energy minimum)

22
C7H12O2Si
H 1.876 1.901 -1.446
H 1.323 -1.353 2.328
H -2.997 0.741 0.780
H -0.466 2.246 -1.406
C -0.018 1.612 -0.652
H 3.104 0.451 -0.031
H 2.968 -1.592 1.745
C -0.938 0.963 0.315
C 1.916 -1.732 1.495
H 2.014 0.877 1.277
H -2.687 1.712 -0.684
H -4.038 -0.758 -1.553
C 1.543 -0.940 0.275
C 2.051 0.499 0.256
C -2.369 0.844 -0.104
O -0.542 0.497 1.371
H -2.240 -1.894 -0.415
H -1.794 -0.586 -2.401
C 1.304 1.403 -0.674
Si -2.611 -0.694 -1.180
H 1.700 -2.784 1.339
O 0.900 -1.413 -0.633

Structure: CC(=O)C/C=C\C(=O)C[SiH3]